# Computed bonds broken and formed (gas phase, 298.15 K, bond dissociation enthalpies in kcal/mol, ±0.6 kcal/mol)

COC(=O)CNS(=O)(=O)CSC + O (water) -> CO (methanol) + CSCS(=O)(=O)NCC(=O)O: ΔH 4.1 kcal/mol
  broken: C-O in COC(=O)CNS(=O)(=O)CSC 90.8, O-H in O (water) 118.6
  formed: C-O in CO (methanol) 91.8, O-H in CSCS(=O)(=O)NCC(=O)O 113.5

COC(=O)CNS(=O)(=O)Cc1ccccc1 + N (ammonia) -> CN (methylamine) + O=C(O)CNS(=O)(=O)Cc1ccccc1: ΔH 1.8 kcal/mol
  broken: C-O in COC(=O)CNS(=O)(=O)Cc1ccccc1 90.1, N-H in N (ammonia) 107.2
  formed: C-N in CN (methylamine) 84.2, O-H in O=C(O)CNS(=O)(=O)Cc1ccccc1 111.3

COC(=O)CS(=O)(=O)NCCl + ClCl (chlorine) -> O=S(=O)(CCl)NCCl + COC(=O)Cl: ΔH -15.6 kcal/mol
  broken: C-C in COC(=O)CS(=O)(=O)NCCl 94.6, Cl-Cl in ClCl (chlorine) 57.8
  formed: C-Cl in O=S(=O)(CCl)NCCl 82.0, C-Cl in COC(=O)Cl 86.0